## Computed geometry and vibrations of CS[C@]1(/C(=N\O)C(N)=O)C[C@H]2CN[C@H]2CN1C=O, C10H16N4O3S (isolated molecules, Å, at the energy minimum)

Harmonic vibrations (cm^-1): 38, 71, 83, 100, 105, 138, 153, 174, 181, 198, 201, 214, 234, 251, 295, 301, 312, 353, 373, 384, 404, 431, 449, 455, 464, 502, 557, 602, 628, 653, 670, 710, 729, 734, 762, 811, 839, 858, 910, 927, 955, 978, 983, 991, 993, 1024, 1027, 1040, 1068, 1117, 1134, 1141, 1147, 1179, 1185, 1190, 1232, 1258, 1266, 1285, 1325, 1329, 1355, 1361, 1364, 1376, 1396, 1398, 1426, 1434, 1443, 1475, 1495, 1504, 1522, 1524, 1630, 1682, 1726, 1753, 3017, 3042, 3045, 3057, 3061, 3074, 3089, 3113, 3115, 3126, 3133, 3156, 3547, 3558, 3696, 3835
Zero-point energy: 722 kJ/mol
Entropy at 298.15 K (vibrations below 60 cm^-1 counted as 60): 555.2 J/(mol K)
Rotational constants (GHz): 0.616, 0.341, 0.302

34
C10H16N4O3S
C 0.42 2.92 0.56
S -0.89 1.89 -0.13
C -0.39 0.17 0.33
C -0.83 -0.18 1.75
N -0.81 -1.34 2.29
O -0.35 -2.35 1.43
C -1.28 0.91 2.69
N -2.61 0.99 2.85
O -0.46 1.60 3.27
C 1.13 -0.02 0.18
C 1.56 0.21 -1.25
C 2.83 -0.51 -1.74
N 1.99 -1.45 -2.55
C 0.76 -0.68 -2.24
C -0.29 -1.52 -1.54
N -1.08 -0.70 -0.63
C -2.42 -0.86 -0.54
O -3.14 -0.31 0.27
H 0.08 3.94 0.39
H 0.52 2.76 1.63
H 1.37 2.78 0.05
H -0.39 -3.12 2.00
H -2.97 1.77 3.36
H -3.19 0.55 2.14
H 1.63 0.66 0.88
H 1.37 -1.03 0.50
H 1.52 1.27 -1.50
H 3.48 0.12 -2.34
H 3.41 -1.02 -0.98
H 2.23 -1.47 -3.53
H 0.34 -0.13 -3.08
H 0.21 -2.31 -0.98
H -0.97 -1.99 -2.25
H -2.81 -1.56 -1.30